Computed bond dissociation enthalpy by substituent (gas phase, 298.15 K, ±0.5 kcal/mol)

substituent: molecule, product, bond dissociation enthalpy (kcal/mol)
dimethylamino: CN(C)c1cnccc1[N+](=O)[O-], CN(C)c1cnc[c]c1[N+](=O)[O-] + [H], 114.8
tert-butyl: CC(C)(C)c1cnccc1[N+](=O)[O-], CC(C)(C)c1cnc[c]c1[N+](=O)[O-] + [H], 114.9
acetamido: CC(=O)Nc1cnccc1[N+](=O)[O-], CC(=O)Nc1cnc[c]c1[N+](=O)[O-] + [H], 115.0
acetoxy: CC(=O)Oc1cnccc1[N+](=O)[O-], CC(=O)Oc1cnc[c]c1[N+](=O)[O-] + [H], 115.2
methylthio: CSc1cnccc1[N+](=O)[O-], CSc1cnc[c]c1[N+](=O)[O-] + [H], 115.2
amino: Nc1cnccc1[N+](=O)[O-], Nc1cnc[c]c1[N+](=O)[O-] + [H], 115.3
methoxy: COc1cnccc1[N+](=O)[O-], COc1cnc[c]c1[N+](=O)[O-] + [H], 115.3
mercapto: O=[N+]([O-])c1ccncc1S, O=[N+]([O-])c1[c]cncc1S + [H], 115.4
hydroxy: O=[N+]([O-])c1ccncc1O, O=[N+]([O-])c1[c]cncc1O + [H], 115.4
isopropyl: CC(C)c1cnccc1[N+](=O)[O-], CC(C)c1cnc[c]c1[N+](=O)[O-] + [H], 115.5
phenyl: O=[N+]([O-])c1ccncc1-c1ccccc1, O=[N+]([O-])c1[c]cncc1-c1ccccc1 + [H], 115.6
bromo: O=[N+]([O-])c1ccncc1Br, O=[N+]([O-])c1[c]cncc1Br + [H], 115.7
ethyl: CCc1cnccc1[N+](=O)[O-], CCc1cnc[c]c1[N+](=O)[O-] + [H], 115.7
cyclopropyl: O=[N+]([O-])c1ccncc1C1CC1, O=[N+]([O-])c1[c]cncc1C1CC1 + [H], 115.7
aminomethyl: NCc1cnccc1[N+](=O)[O-], NCc1cnc[c]c1[N+](=O)[O-] + [H], 115.7
benzyl: O=[N+]([O-])c1ccncc1Cc1ccccc1, O=[N+]([O-])c1[c]cncc1Cc1ccccc1 + [H], 115.7
chloro: O=[N+]([O-])c1ccncc1Cl, O=[N+]([O-])c1[c]cncc1Cl + [H], 115.7
methyl: Cc1cnccc1[N+](=O)[O-], Cc1cnc[c]c1[N+](=O)[O-] + [H], 115.7
carbamoyl: NC(=O)c1cnccc1[N+](=O)[O-], NC(=O)c1cnc[c]c1[N+](=O)[O-] + [H], 115.8
vinyl: C=Cc1cnccc1[N+](=O)[O-], C=Cc1cnc[c]c1[N+](=O)[O-] + [H], 115.9
fluoro: O=[N+]([O-])c1ccncc1F, O=[N+]([O-])c1[c]cncc1F + [H], 115.9
hydroxymethyl: O=[N+]([O-])c1ccncc1CO, O=[N+]([O-])c1[c]cncc1CO + [H], 115.9
methoxycarbonyl: COC(=O)c1cnccc1[N+](=O)[O-], COC(=O)c1cnc[c]c1[N+](=O)[O-] + [H], 116.1
methylsulfonyl: CS(=O)(=O)c1cnccc1[N+](=O)[O-], CS(=O)(=O)c1cnc[c]c1[N+](=O)[O-] + [H], 116.1
ethynyl: C#Cc1cnccc1[N+](=O)[O-], C#Cc1cnc[c]c1[N+](=O)[O-] + [H], 116.1
acetyl: CC(=O)c1cnccc1[N+](=O)[O-], CC(=O)c1cnc[c]c1[N+](=O)[O-] + [H], 116.2
carboxy: O=C(O)c1cnccc1[N+](=O)[O-], O=C(O)c1cnc[c]c1[N+](=O)[O-] + [H], 116.2
formyl: O=Cc1cnccc1[N+](=O)[O-], O=Cc1cnc[c]c1[N+](=O)[O-] + [H], 116.3
H: O=[N+]([O-])c1ccncc1, O=[N+]([O-])c1[c]cncc1 + [H], 116.3
nitro: O=[N+]([O-])c1ccncc1[N+](=O)[O-], O=[N+]([O-])c1[c]cncc1[N+](=O)[O-] + [H], 116.3
trifluoromethyl: O=[N+]([O-])c1ccncc1C(F)(F)F, O=[N+]([O-])c1[c]cncc1C(F)(F)F + [H], 116.4
cyano: N#Cc1cnccc1[N+](=O)[O-], N#Cc1cnc[c]c1[N+](=O)[O-] + [H], 116.7

H: C#CCC=S, C#C[CH]C=S + [H], 74.1
trimethylsilyl: C#CCC(=S)[Si](C)(C)C, C#C[CH]C(=S)[Si](C)(C)C + [H], 74.9
ethynyl: C#CCC(=S)C#C, C#C[CH]C(=S)C#C + [H], 75.3
methoxycarbonyl: C#CCC(=S)C(=O)OC, C#C[CH]C(=S)C(=O)OC + [H], 75.9
acetyl: C#CCC(=S)C(C)=O, C#C[CH]C(=S)C(C)=O + [H], 76.7
methoxy: C#CCC(=S)OC, C#C[CH]C(=S)OC + [H], 80.7

phenyl: O=Cc1ccc(-c2ccccc2)o1, O=Cc1c[c]c(-c2ccccc2)o1 + [H], 119.7
H: 2-formylfuran (O=Cc1ccco1), O=Cc1c[c]co1 + [H], 120.2
methylthio: CSc1ccc(C=O)o1, CSc1[c]cc(C=O)o1 + [H], 120.2
allyl: C=CCc1ccc(C=O)o1, C=CCc1[c]cc(C=O)o1 + [H], 120.3
chloromethyl: O=Cc1ccc(CCl)o1, O=Cc1c[c]c(CCl)o1 + [H], 120.3
dimethylamino: CN(C)c1ccc(C=O)o1, CN(C)c1[c]cc(C=O)o1 + [H], 120.4
benzyl: O=Cc1ccc(Cc2ccccc2)o1, O=Cc1c[c]c(Cc2ccccc2)o1 + [H], 120.6
nitrosooxy: O=Cc1ccc(ON=O)o1, O=Cc1c[c]c(ON=O)o1 + [H], 121.1
cyanomethyl: N#CCc1ccc(C=O)o1, N#CCc1[c]cc(C=O)o1 + [H], 121.2
dimethoxyphosphoryl: COP(=O)(OC)c1ccc(C=O)o1, COP(=O)(OC)c1[c]cc(C=O)o1 + [H], 121.2
cyano: N#Cc1ccc(C=O)o1, N#Cc1[c]cc(C=O)o1 + [H], 121.3
phosphono: O=Cc1ccc(P(=O)(O)O)o1, O=Cc1c[c]c(P(=O)(O)O)o1 + [H], 121.3
carbamoyl: NC(=O)c1ccc(C=O)o1, NC(=O)c1[c]cc(C=O)o1 + [H], 121.7
phosphonooxy: O=Cc1ccc(OP(=O)(O)O)o1, O=Cc1c[c]c(OP(=O)(O)O)o1 + [H], 122.2
sulfooxy: O=Cc1ccc(OS(=O)(=O)O)o1, O=Cc1c[c]c(OS(=O)(=O)O)o1 + [H], 122.2